**Calculated geometry and vibrations (gas phase, Å, at the energy minimum)**

**OB(O)CBOc1ccccc1, C7H10B2O3**

Vibrational wavenumbers, cm⁻¹: 23, 45, 62, 113, 127, 176, 271, 291, 392, 420, 428, 439, 512, 536, 584, 622, 625, 667, 703, 732, 757, 778, 840, 851, 900, 920, 952, 982, 1003, 1020, 1035, 1044, 1050, 1084, 1094, 1118, 1172, 1187, 1191, 1259, 1315, 1322, 1351, 1380, 1425, 1443, 1491, 1531, 1642, 1649, 2616, 3007, 3129, 3187, 3194, 3204, 3210, 3215, 3823, 3849
Zero-point energy: 107.2 kcal/mol
Entropy at 298.15 K (vibrations below 60 cm^-1 counted as 60): 445.4 J/(mol K)
Rotational constants (GHz): 2.763, 0.385, 0.378

22
OB(O)CBOc1ccccc1 C7H10B2O3
O -0.1397 0.6408 -3.0758
B 0.6409 1.7290 -2.8072
O 1.4061 2.2329 -3.8148
C 0.6694 2.4209 -1.3882
B 0.6942 1.4065 -0.2110
O -0.3147 0.4797 -0.1869
C -0.4060 -0.5106 0.7716
C 0.6958 -1.2751 1.1295
C 0.5421 -2.2795 2.0796
C -0.6996 -2.5228 2.6546
C -1.7968 -1.7567 2.2743
C -1.6545 -0.7481 1.3293
H -0.5893 0.3246 -2.2875
H 1.2902 1.7282 -4.6233
H -0.2912 2.9494 -1.3202
H 1.4575 3.1673 -1.3317
H 1.5167 1.3700 0.6527
H 1.6556 -1.0883 0.6701
H 1.3975 -2.8759 2.3635
H -0.8134 -3.3069 3.3888
H -2.7666 -1.9428 2.7129
H -2.4940 -0.1426 1.0197

**C#CC/C=C/OCCC(=O)O, C8H10O3**

Vibrational wavenumbers, cm⁻¹: 30, 38, 69, 83, 107, 127, 211, 240, 281, 317, 342, 355, 460, 527, 530, 637, 644, 651, 657, 673, 803, 832, 899, 920, 951, 963, 1016, 1102, 1109, 1116, 1170, 1207, 1228, 1259, 1299, 1308, 1318, 1346, 1381, 1396, 1454, 1476, 1476, 1528, 1712, 1815, 2176, 3035, 3038, 3071, 3081, 3081, 3119, 3193, 3203, 3466, 3771
Zero-point energy: 104.8 kcal/mol
Entropy at 298.15 K (vibrations below 60 cm^-1 counted as 60): 459.9 J/(mol K)
Rotational constants (GHz): 2.673, 0.351, 0.323

21
C#CC/C=C/OCCC(=O)O C8H10O3
C -1.2142 -4.3648 1.3184
C -1.5903 -3.5037 0.5637
C -2.0206 -2.4449 -0.3530
C -1.1179 -1.2431 -0.3012
C -1.5886 -0.0471 0.0557
O -0.9039 1.1183 0.1517
C 0.4759 1.0500 -0.1640
C 1.0330 2.4396 0.0334
C 2.5001 2.4887 -0.2744
O 3.1710 1.5557 -0.6316
O 3.0049 3.7260 -0.1041
H -0.8864 -5.1226 1.9849
H -3.0417 -2.1502 -0.1067
H -2.0468 -2.8544 -1.3649
H -0.0777 -1.3958 -0.5496
H -2.6275 0.1005 0.3178
H 0.9775 0.3323 0.4883
H 0.6102 0.7181 -1.1958
H 0.5186 3.1563 -0.6068
H 0.8806 2.7735 1.0595
H 3.9438 3.6677 -0.3213

**C#CC/C=C\OCCC(=O)O, C8H10O3**

Vibrational wavenumbers, cm⁻¹: 16, 26, 38, 47, 106, 148, 167, 253, 299, 322, 364, 404, 506, 537, 562, 634, 642, 647, 653, 687, 748, 829, 886, 930, 934, 971, 1018, 1022, 1094, 1108, 1168, 1183, 1233, 1254, 1281, 1289, 1326, 1330, 1407, 1430, 1453, 1464, 1479, 1515, 1727, 1822, 2176, 3032, 3038, 3067, 3084, 3100, 3132, 3163, 3209, 3465, 3766
Zero-point energy: 104.6 kcal/mol
Entropy at 298.15 K (vibrations below 60 cm^-1 counted as 60): 460.7 J/(mol K)
Rotational constants (GHz): 2.581, 0.395, 0.382

21
C#CC/C=C\OCCC(=O)O C8H10O3
C 1.9693 -3.9920 -1.9044
C 1.7814 -3.0866 -1.1315
C 1.5689 -1.9709 -0.2075
C 1.8763 -0.6450 -0.8427
C 1.0624 0.4069 -0.7889
O -0.1194 0.3744 -0.1118
C -1.0435 1.3816 -0.4983
C -2.1234 1.4182 0.5532
C -1.6028 1.9814 1.8494
O -0.7239 2.7955 1.9474
O -2.2677 1.4919 2.9131
H 2.1300 -4.7916 -2.5833
H 2.2025 -2.1213 0.6698
H 0.5376 -1.9762 0.1428
H 2.8154 -0.5294 -1.3634
H 1.3128 1.3544 -1.2515
H -0.5390 2.3483 -0.5517
H -1.4670 1.1406 -1.4755
H -2.5362 0.4262 0.7207
H -2.9389 2.0649 0.2247
H -1.8948 1.9287 3.6895

**O[C@H]1C[C@H](C(F)(F)F)[C@H]1C#C[C@]1(CC[C@@H]2CO2)OCC[C@@]1(Cl)Br, C15H17BrClF3O3**

Vibrational wavenumbers, cm⁻¹: 23, 28, 37, 59, 61, 67, 87, 92, 98, 105, 115, 142, 166, 176, 193, 215, 221, 238, 274, 304, 314, 323, 341, 346, 373, 402, 416, 447, 458, 478, 488, 533, 568, 578, 587, 621, 659, 661, 698, 714, 729, 752, 812, 816, 835, 850, 873, 903, 933, 954, 962, 980, 990, 1004, 1014, 1021, 1041, 1076, 1078, 1098, 1110, 1115, 1128, 1132, 1158, 1166, 1175, 1184, 1190, 1197, 1211, 1226, 1240, 1243, 1247, 1267, 1278, 1287, 1291, 1301, 1302, 1329, 1332, 1341, 1376, 1386, 1395, 1428, 1453, 1468, 1484, 1487, 1488, 1496, 1530, 1536, 2301, 3049, 3061, 3062, 3074, 3082, 3090, 3096, 3114, 3115, 3120, 3121, 3125, 3134, 3144, 3153, 3219, 3668
Zero-point energy: 191.8 kcal/mol
Entropy at 298.15 K (vibrations below 60 cm^-1 counted as 60): 672.9 J/(mol K)
Rotational constants (GHz): 0.314, 0.107, 0.090

40
O[C@H]1C[C@H](C(F)(F)F)[C@H]1C#C[C@]1(CC[C@@H]2CO2)OCC[C@@]1(Cl)Br C15H17BrClF3O3
O -0.1000 2.4849 -1.0021
C 1.1448 2.5386 -0.3918
C 1.2310 2.8267 1.1177
C 2.3478 1.7671 1.2400
C 3.7347 2.3346 1.2898
F 3.9692 3.2058 0.2955
F 3.9557 2.9839 2.4388
F 4.6611 1.3726 1.1908
C 1.9641 1.2129 -0.1638
C 1.1261 0.0335 -0.0874
C 0.3719 -0.9068 -0.0199
C -0.6561 -1.9570 0.0920
C -2.0168 -1.2899 0.2476
C -2.4307 -0.4228 -0.9420
C -3.3117 0.7014 -0.4915
C -3.2601 2.0152 -1.1250
O -2.6128 1.7904 0.1421
O -0.4460 -2.7581 1.2424
C 0.5252 -3.7766 0.9578
C 0.7440 -3.7632 -0.5566
C -0.4663 -2.9901 -1.0557
Cl -0.2136 -2.2901 -2.6540
Br -2.0023 -4.1909 -1.1331
H -0.7533 2.1008 -0.3988
H 1.7554 3.2293 -0.9677
H 1.4602 3.8429 1.4279
H 0.3307 2.4852 1.6272
H 2.2579 1.0596 2.0595
H 2.7934 1.0553 -0.8518
H -2.7546 -2.0636 0.4516
H -1.9321 -0.6697 1.1412
H -1.5535 0.0141 -1.4211
H -2.9462 -1.0236 -1.6933
H -4.2223 0.4299 0.0325
H -2.5760 2.1729 -1.9493
H -4.1171 2.6727 -1.0764
H 0.1087 -4.7194 1.3057
H 1.4467 -3.5655 1.4989
H 0.8107 -4.7525 -0.9984
H 1.6320 -3.1905 -0.8194

**O[C@H]1C[C@H](C(F)(F)F)[C@H]1C#C[C@@]1(CC[C@H]2CO2)OCC[C@@]1(Cl)Br, C15H17BrClF3O3**

Vibrational wavenumbers, cm⁻¹: 6, 20, 37, 41, 51, 55, 67, 82, 86, 111, 122, 138, 159, 180, 197, 209, 224, 251, 277, 283, 298, 316, 341, 346, 372, 388, 409, 441, 454, 490, 506, 532, 553, 576, 593, 600, 631, 640, 714, 736, 755, 770, 801, 840, 844, 868, 884, 907, 912, 925, 942, 972, 980, 1001, 1010, 1022, 1033, 1064, 1084, 1096, 1104, 1122, 1124, 1131, 1154, 1159, 1164, 1174, 1196, 1203, 1228, 1236, 1239, 1246, 1249, 1254, 1264, 1275, 1293, 1304, 1314, 1324, 1348, 1355, 1362, 1386, 1396, 1435, 1445, 1461, 1474, 1486, 1487, 1489, 1528, 1534, 2303, 3038, 3052, 3056, 3060, 3076, 3091, 3093, 3099, 3114, 3119, 3122, 3125, 3128, 3156, 3165, 3211, 3704
Zero-point energy: 191.4 kcal/mol
Entropy at 298.15 K (vibrations below 60 cm^-1 counted as 60): 676.6 J/(mol K)
Rotational constants (GHz): 0.290, 0.139, 0.118

40
O[C@H]1C[C@H](C(F)(F)F)[C@H]1C#C[C@@]1(CC[C@H]2CO2)OCC[C@@]1(Cl)Br C15H17BrClF3O3
O -0.1897 0.8196 -2.6693
C 1.0389 1.4164 -2.3720
C 0.8714 2.9402 -2.4766
C 0.5520 2.9644 -0.9686
C 1.0770 4.0965 -0.1433
F 0.4802 5.2531 -0.4589
F 0.8744 3.8861 1.1651
F 2.3957 4.2782 -0.3096
C 1.2703 1.5989 -0.8346
C 0.7184 0.6063 0.0627
C 0.1915 -0.2348 0.7501
C -0.4492 -1.1966 1.6603
C 0.0821 -2.6147 1.4887
C -0.1405 -3.3142 0.1501
C 0.7150 -2.8268 -0.9861
C 0.4301 -3.2254 -2.3649
O 0.1401 -1.8986 -1.9126
O -0.1688 -0.8498 3.0103
C -0.9982 0.2532 3.4003
C -2.1361 0.3305 2.3744
C -1.9936 -0.9814 1.6128
Cl -2.8183 -2.2835 2.5034
Br -2.7526 -0.8605 -0.1611
H -0.1514 -0.1065 -2.3922
H 1.8629 0.9549 -2.9183
H 0.0930 3.2751 -3.1541
H 1.8124 3.4412 -2.6938
H -0.5138 2.8653 -0.7784
H 2.3321 1.7593 -0.6439
H 1.1515 -2.5596 1.7014
H -0.3673 -3.2069 2.2828
H -1.1870 -3.2774 -0.1534
H 0.1068 -4.3677 0.3034
H 1.7450 -2.5917 -0.7366
H -0.4451 -3.8313 -2.5636
H 1.2344 -3.2954 -3.0850
H -1.3530 0.0380 4.4051
H -0.4109 1.1712 3.4092
H -3.1223 0.4239 2.8185
H -1.9774 1.1504 1.6782

**CC(=O)CC(C(=O)O)C(=O)O, C6H8O5**

Vibrational wavenumbers, cm⁻¹: 44, 56, 80, 106, 123, 129, 256, 315, 327, 388, 415, 456, 463, 545, 592, 637, 682, 694, 774, 794, 815, 827, 912, 956, 995, 1069, 1086, 1193, 1212, 1227, 1244, 1297, 1314, 1380, 1405, 1418, 1448, 1467, 1474, 1486, 1772, 1778, 1835, 3035, 3046, 3076, 3117, 3129, 3168, 3498, 3762
Zero-point energy: 90.5 kcal/mol
Entropy at 298.15 K (vibrations below 60 cm^-1 counted as 60): 438.4 J/(mol K)
Rotational constants (GHz): 1.407, 1.061, 0.742

19
CC(=O)CC(C(=O)O)C(=O)O C6H8O5
C -1.5705 -1.5483 1.6818
C -0.5118 -0.7836 0.9433
O 0.6009 -0.6054 1.3904
C -0.8866 -0.2234 -0.4127
C 0.1829 0.7399 -0.9030
C 0.1937 1.9957 -0.0140
O -0.8200 2.3620 0.5165
O 1.3263 2.6788 0.0767
C 1.5337 0.0916 -1.0954
O 2.5994 0.6587 -1.0072
O 1.4411 -1.1837 -1.4806
H -1.9911 -2.3252 1.0434
H -2.3809 -0.8671 1.9422
H -1.1544 -1.9856 2.5834
H -1.0185 -1.0531 -1.1077
H -1.8365 0.3018 -0.3339
H -0.0995 1.0974 -1.8993
H 2.0458 2.1497 -0.3214
H 2.3460 -1.5002 -1.6024